**Reaction enthalpies from bond strengths (calculated, isolated molecules, 298.15 K, bond dissociation enthalpies in kJ/mol, from a machine-learned potential, ±2 kJ/mol)**

CCNS(=O)(=O)CSC + water (O) → CSCS(=O)(=O)NCO + methane (C); broken C-C in CCNS(=O)(=O)CSC 357.7, O-H in water (O) 496.4; formed C-O in CSCS(=O)(=O)NCO 397.1, C-H in methane (C) 438.0; ΔH 854.1 - 835.1 = 19.0 kJ/mol